Conformers, computed (isolated molecules, atoms numbered as in the SMILES, hydrogens last, machine-learned potential, ±0.4 kJ/mol)

**C#C[C@](N)(C#N)CC(C)C**

conformer	shape	ΔE (kJ/mol)
1	C2-C3-N4-H12 -178°; C2-C3-C7-C8 47°; C3-C7-C8-C9 -175°	0.0
2	C2-C3-N4-H12 -172°; C2-C3-C7-C8 -167°; C3-C7-C8-C9 -61°	1.8
3	C2-C3-N4-H12 65°; C2-C3-C7-C8 76°; C3-C7-C8-C9 175°	2.5
4	C2-C3-N4-H12 -175°; C2-C3-C7-C8 -76°; C3-C7-C8-C9 60°	3.8
5	C2-C3-N4-H12 56°; C2-C3-C7-C8 -65°; C3-C7-C8-C9 142°	6.0

**C#C[C@](N)(C#N)COC**

conformer	shape	ΔE (kJ/mol)
1	C2-C3-N4-H11 178°; C2-C3-C7-O8 -179°; C3-C7-O8-C9 179°	0.0
2	C2-C3-N4-H11 -50°; C2-C3-C7-O8 -66°; C3-C7-O8-C9 -180°	3.6
3	C2-C3-N4-H11 166°; C2-C3-C7-O8 -176°; C3-C7-O8-C9 -175°	8.1
4	C2-C3-N4-H11 -49°; C2-C3-C7-O8 64°; C3-C7-O8-C9 179°	8.7

**C#C[C@](N)(C#N)COC(C)=O**

conformer	shape	ΔE (kJ/mol)
1	C2-C3-N4-H13 -177°; C2-C3-C7-O8 -179°; C3-C7-O8-C9 -177°; C7-O8-C9-C10 180°	0.0
2	C2-C3-N4-H13 -50°; C2-C3-C7-O8 64°; C3-C7-O8-C9 177°; C7-O8-C9-C10 -180°	5.2
3	C2-C3-N4-H13 -168°; C2-C3-C7-O8 68°; C3-C7-O8-C9 108°; C7-O8-C9-C10 -174°	5.3
4	C2-C3-N4-H13 51°; C2-C3-C7-O8 55°; C3-C7-O8-C9 -107°; C7-O8-C9-C10 176°	6.2
5	C2-C3-N4-H13 169°; C2-C3-C7-O8 -178°; C3-C7-O8-C9 -179°; C7-O8-C9-C10 179°	7.9

**C#C[C@](N)(C#N)Cc1ccncc1**

conformer	shape	ΔE (kJ/mol)
1	C2-C3-N4-H15 -174°; C2-C3-C7-C8 -176°; C3-C7-C8-C9 -86°	0.0
2	C2-C3-N4-H15 -60°; C2-C3-C7-C8 -66°; C3-C7-C8-C9 89°	2.9
3	C2-C3-N4-H15 -55°; C2-C3-C7-C8 60°; C3-C7-C8-C9 -93°	3.8
4	C2-C3-N4-H15 -167°; C2-C3-C7-C8 -54°; C3-C7-C8-C9 98°	7.6
5	C2-C3-N4-H15 53°; C2-C3-C7-C8 175°; C3-C7-C8-C9 -90°	9.4